Geometry (calculated, gas phase, Å, at the energy minimum)

OC[C@@H]([SiH3])CCl, C3H9ClOSi

Rotational constants (GHz): 3.293, 1.314, 1.045

15
OC[C@@H]([SiH3])CCl C3H9ClOSi
C 0.784 -1.207 -0.594
H -1.429 0.574 -1.888
H -0.394 -1.088 1.184
H 1.557 0.507 1.355
Si -1.703 0.064 -0.533
H 1.193 -0.557 -1.362
H -0.026 1.223 1.724
H -2.409 1.085 0.265
Cl 2.193 -1.943 0.246
H -2.558 -1.135 -0.653
H 1.294 2.445 0.168
C 0.589 0.787 0.932
C -0.108 -0.433 0.357
O 0.758 1.713 -0.138
H 0.258 -2.035 -1.063

OCC[C@@H](CO)CF, C5H11FO2

Rotational constants (GHz): 2.811, 1.297, 0.949

19
OCC[C@@H](CO)CF C5H11FO2
C -0.134 -1.823 0.582
C -0.773 -0.452 0.524
H 1.364 -0.974 -1.368
H 0.085 2.886 0.436
C -0.571 2.026 0.565
H 1.020 0.671 0.939
H -1.448 2.143 -0.076
H -0.121 0.691 -1.873
H 0.554 -3.144 -0.694
C 0.705 0.820 -1.163
O 0.204 -2.252 -0.742
H -1.563 -0.469 -0.233
C 0.161 0.733 0.264
H 0.761 -1.797 1.210
O 1.748 -0.089 -1.430
H 1.126 1.813 -1.327
F -1.019 2.041 1.881
H -1.258 -0.290 1.487
H -0.841 -2.532 1.016

OCC[C@@H](CO)Cc1ccccc1, C11H16O2

Rotational constants (GHz): 1.961, 0.378, 0.344

29
OCC[C@@H](CO)Cc1ccccc1 C11H16O2
H -1.788 1.592 -0.474
H -0.585 1.331 0.784
H 4.457 0.964 0.053
H -0.338 -1.598 0.863
C -1.314 0.830 0.149
C 3.594 0.678 0.638
H 2.363 0.871 3.786
C -1.558 -1.037 -1.572
C -0.598 -0.192 -0.732
C 1.429 -0.401 0.777
C 2.420 0.625 2.735
H 4.345 1.537 2.459
H -2.093 -1.740 -0.929
C 1.377 -0.069 2.130
H -2.142 0.645 -2.791
H -2.977 -0.869 -3.180
H -3.039 0.058 0.465
H 0.046 0.376 -1.414
O -3.659 0.092 -1.480
H 2.608 -0.272 -1.011
C 3.532 1.001 1.990
C 2.551 -0.018 0.040
H -0.969 -1.637 -2.268
C 0.289 -1.119 0.109
H 0.684 -1.909 -0.535
H -4.286 0.642 -1.950
H 0.508 -0.355 2.709
O -2.267 0.234 1.011
C -2.589 -0.258 -2.363

OCCC[C@@H](CO)C(F)(F)F, C6H11F3O2

Rotational constants (GHz): 1.736, 0.692, 0.574

22
OCCC[C@@H](CO)C(F)(F)F C6H11F3O2
O 0.116 0.506 2.470
H 1.036 -0.949 1.552
C 0.599 -0.576 -1.105
F -1.643 -0.758 -1.873
C -0.840 1.019 0.368
O 1.389 -1.613 0.946
F -0.142 -1.899 -2.911
C -0.562 1.544 1.758
C 0.456 0.788 -0.426
H -1.494 1.796 2.267
C -0.357 -0.748 -2.259
H -1.413 0.099 0.475
C 0.481 -1.747 -0.123
H 0.371 0.828 3.336
H 1.594 -0.621 -1.553
H 0.065 2.439 1.712
F -0.234 0.237 -3.160
H -0.546 -1.835 0.241
H -1.489 1.722 -0.153
H 0.726 -2.674 -0.635
H 1.307 0.872 0.250
H 0.580 1.569 -1.175